Computed effects of one substituent (isolated molecules, 298.15 K, ±2 kJ/mol)

Bond dissociation enthalpy

substituent     molecule                                                product                                   bond dissociation enthalpy (kJ/mol)
carbamoyl       COP(=O)(OC)Oc1ncccc1C(N)=O                              COP(=O)(OC)Oc1n[c]ccc1C(N)=O + [H]        454
H               2-dimethoxyphosphoryloxypyridine, COP(=O)(OC)Oc1ccccn1  COP(=O)(OC)Oc1ccc[c]n1 + [H]              454
nitro           COP(=O)(OC)Oc1ncccc1[N+](=O)[O-]                        COP(=O)(OC)Oc1n[c]ccc1[N+](=O)[O-] + [H]  455
cyclopropyl     COP(=O)(OC)Oc1ncccc1C1CC1                               COP(=O)(OC)Oc1n[c]ccc1C1CC1 + [H]         456
methylsulfonyl  COP(=O)(OC)Oc1ncccc1S(C)(=O)=O                          COP(=O)(OC)Oc1n[c]ccc1S(C)(=O)=O + [H]    456
acetoxy         COP(=O)(OC)Oc1ncccc1OC(C)=O                             COP(=O)(OC)Oc1n[c]ccc1OC(C)=O + [H]       457
chloro          COP(=O)(OC)Oc1ncccc1Cl                                  COP(=O)(OC)Oc1n[c]ccc1Cl + [H]            458

Deprotonation enthalpy

substituent      molecule                    product                         deprotonation enthalpy (kJ/mol)
methylsulfonyl   CC(=O)CC(C)(C)S(C)(=O)=O    CC(=O)[CH-]C(C)(C)S(C)(=O)=O    1450
carbamoyl        CC(=O)CC(C)(C)C(N)=O        CC(=O)[CH-]C(C)(C)C(N)=O        1458
acetamido        CC(=O)CC(C)(C)NC(C)=O       CC(=O)[CH-]C(C)(C)NC(C)=O       1466
cyano            CC(=O)CC(C)(C)C#N           CC(=O)[CH-]C(C)(C)C#N           1473
nitro            CC(=O)CC(C)(C)[N+](=O)[O-]  CC(=O)[CH-]C(C)(C)[N+](=O)[O-]  1475
hydroxymethyl    CC(=O)CC(C)(C)CO            CC(=O)[CH-]C(C)(C)CO            1478
formyl           CC(=O)CC(C)(C)C=O           CC(=O)[CH-]C(C)(C)C=O           1486
mercapto         CC(=O)CC(C)(C)S             CC(=O)[CH-]C(C)(C)S             1487
trifluoromethyl  CC(=O)CC(C)(C)C(F)(F)F      CC(=O)[CH-]C(C)(C)C(F)(F)F      1489
hydroxy          CC(=O)CC(C)(C)O             CC(=O)[CH-]C(C)(C)O             1491
acetyl           CC(=O)CC(C)(C)C(C)=O        CC(=O)[CH-]C(C)(C)C(C)=O        1493
benzyl           CC(=O)CC(C)(C)Cc1ccccc1     CC(=O)[CH-]C(C)(C)Cc1ccccc1     1502
methylthio       CSC(C)(C)CC(C)=O            CSC(C)(C)[CH-]C(C)=O            1502
acetoxy          CC(=O)CC(C)(C)OC(C)=O       CC(=O)[CH-]C(C)(C)OC(C)=O       1503
methoxy          COC(C)(C)CC(C)=O            COC(C)(C)[CH-]C(C)=O            1503
fluoro           CC(=O)CC(C)(C)F             CC(=O)[CH-]C(C)(C)F             1504
carboxy          CC(=O)CC(C)(C)C(=O)O        CC(=O)[CH-]C(C)(C)C(=O)O        1507
ethynyl          C#CC(C)(C)CC(C)=O           C#CC(C)(C)[CH-]C(C)=O           1507
amino            CC(=O)CC(C)(C)N             CC(=O)[CH-]C(C)(C)N             1510
phenyl           CC(=O)CC(C)(C)c1ccccc1      CC(=O)[CH-]C(C)(C)c1ccccc1      1510
methoxycarbonyl  COC(=O)C(C)(C)CC(C)=O       COC(=O)C(C)(C)[CH-]C(C)=O       1513
vinyl            C=CC(C)(C)CC(C)=O           C=CC(C)(C)[CH-]C(C)=O           1513
cyclopropyl      CC(=O)CC(C)(C)C1CC1         CC(=O)[CH-]C(C)(C)C1CC1         1513
tert-butyl       CC(=O)CC(C)(C)C(C)(C)C      CC(=O)[CH-]C(C)(C)C(C)(C)C      1514
aminomethyl      CC(=O)CC(C)(C)CN            CC(=O)[CH-]C(C)(C)CN            1514
isopropyl        CC(=O)CC(C)(C)C(C)C         CC(=O)[CH-]C(C)(C)C(C)C         1517
dimethylamino    CC(=O)CC(C)(C)N(C)C         CC(=O)[CH-]C(C)(C)N(C)C         1518
ethyl            CCC(C)(C)CC(C)=O            CCC(C)(C)[CH-]C(C)=O            1518
methyl           CC(=O)CC(C)(C)C             CC(=O)[CH-]C(C)(C)C             1523
H                CC(=O)CC(C)C                CC(=O)[CH-]C(C)C                1532

substituent     molecule           product                deprotonation enthalpy (kJ/mol)
bromo           N#CCCC(=O)Br       N#CC[CH-]C(=O)Br       1403
acetoxy         CC(=O)OC(=O)CCC#N  CC(=O)OC(=O)[CH-]CC#N  1426
2-hydroxyethyl  N#CCCC(=O)CCO      N#CC[CH-]C(=O)CCO      1435
2-thienyl       N#CCCC(=O)c1cccs1  N#CC[CH-]C(=O)c1cccs1  1453
vinyl           C=CC(=O)CCC#N      C=CC(=O)[CH-]CC#N      1460
H               N#CCCC=O           N#CC[CH-]C=O           1468
ethyl           CCC(=O)CCC#N       CCC(=O)[CH-]CC#N       1479
methoxy         COC(=O)CCC#N       COC(=O)[CH-]CC#N       1502